# Calculated isomers (gas phase, 298.15 K, machine-learned potential, ±0.011 eV)

## C12H13NO2

{"isomer": "NC(=O)/C(=C\\Oc1ccccc1)C1CC1", "delta_h_relative_to_the_lowest_isomer_listed_ev": 0.053}
{"isomer": "NC(=O)/C(=C/Oc1ccccc1)C1CC1", "delta_h_relative_to_the_lowest_isomer_listed_ev": 0.000}

## C8H19BN2O4

{"isomer": "C[C@@H](O[C@@](C)(N)OC1(C)CNC1)B(O)O", "delta_h_relative_to_the_lowest_isomer_listed_ev": 0.037}
{"isomer": "C[C@@H](O[C@](C)(N)OC1(C)CNC1)B(O)O", "delta_h_relative_to_the_lowest_isomer_listed_ev": 0.000}

## C7H16N4O2

{"isomer": "CC(=O)N[C@@H](C)O[C@@H]1NC[C@@H]1NN", "delta_h_relative_to_the_lowest_isomer_listed_ev": 0.175}
{"isomer": "CC(=O)N[C@@H](C)O[C@H]1NC[C@@H]1NN", "delta_h_relative_to_the_lowest_isomer_listed_ev": 0.110}
{"isomer": "CC(=O)N[C@@H](C)O[C@H]1NC[C@H]1NN", "delta_h_relative_to_the_lowest_isomer_listed_ev": 0.033}
{"isomer": "CC(=O)N[C@@H](C)O[C@@H]1NC[C@H]1NN", "delta_h_relative_to_the_lowest_isomer_listed_ev": 0.000}

## C15H19N3O2S

{"isomer": "Oc1nsnc1CCCc1c[nH]c2c1C[C@@H]1CCO[C@@H]1C2", "delta_h_relative_to_the_lowest_isomer_listed_ev": 0.095}
{"isomer": "Oc1nsnc1CCCc1c[nH]c2c1C[C@@H]1CCO[C@H]1C2", "delta_h_relative_to_the_lowest_isomer_listed_ev": 0.000}

## C10H17F3OSi

{"isomer": "C=C[C@@H](OC/C=C\\C(F)(F)F)[Si](C)(C)C", "delta_h_relative_to_the_lowest_isomer_listed_ev": 0.144}
{"isomer": "C=C[C@@H](OC/C=C/C(F)(F)F)[Si](C)(C)C", "delta_h_relative_to_the_lowest_isomer_listed_ev": 0.000}

## C6H15N3O

{"isomer": "CNN[C@@H]1CCC[C@H]1NO", "delta_h_relative_to_the_lowest_isomer_listed_ev": 0.015}
{"isomer": "CNN[C@@H]1CCC[C@@H]1NO", "delta_h_relative_to_the_lowest_isomer_listed_ev": 0.000}

## C7H10ClF3

{"isomer": "FC(F)(F)[C@@H]1CC[C@@H](CCl)C1", "delta_h_relative_to_the_lowest_isomer_listed_ev": 0.008}
{"isomer": "FC(F)(F)[C@@H]1CC[C@H](CCl)C1", "delta_h_relative_to_the_lowest_isomer_listed_ev": 0.000}

## C10H11N3O4S2

{"isomer": "O=C(Oc1cnc([N+](=O)[O-])s1)N1CC[C@@H]2SC[C@H]2C1", "delta_h_relative_to_the_lowest_isomer_listed_ev": 0.295}
{"isomer": "O=C(Oc1cnc([N+](=O)[O-])s1)N1CC[C@@H]2SC[C@@H]2C1", "delta_h_relative_to_the_lowest_isomer_listed_ev": 0.000}